Effects of one substituent (calculated, gas phase, 298.15 K, ±3 kJ/mol)

Bond dissociation enthalpy:

{"substituent": "H", "molecule": "C#CCCOCOC", "product": "C#CCC[O] + [CH2]OC", "bond_dissociation_enthalpy_kj_per_mol": 371.1}
{"substituent": "dihydroxyboryl", "molecule": "C#CCCOCOCB(O)O", "product": "C#CCC[O] + [CH2]OCB(O)O", "bond_dissociation_enthalpy_kj_per_mol": 371.2}
{"substituent": "acetyl", "molecule": "C#CCCOCOCC(C)=O", "product": "C#CCC[O] + [CH2]OCC(C)=O", "bond_dissociation_enthalpy_kj_per_mol": 372.6}
{"substituent": "methylsulfonyl", "molecule": "C#CCCOCOCS(C)(=O)=O", "product": "C#CCC[O] + [CH2]OCS(C)(=O)=O", "bond_dissociation_enthalpy_kj_per_mol": 375.3}
{"substituent": "2-oxopropyl", "molecule": "C#CCCOCOCCC(C)=O", "product": "C#CCC[O] + [CH2]OCCC(C)=O", "bond_dissociation_enthalpy_kj_per_mol": 375.6}

Hydrolysis of the C(=O)-N bond with O:

{"substituent": "trifluoromethyl", "molecule": "COC(=O)C(N)C(=O)NCC(F)(F)F", "product": "COC(=O)C(N)C(=O)O + NCC(F)(F)F", "reaction_enthalpy_kj_per_mol": 27.0}
{"substituent": "vinyl", "molecule": "C=CCNC(=O)C(N)C(=O)OC", "product": "C=CCN + COC(=O)C(N)C(=O)O", "reaction_enthalpy_kj_per_mol": 36.7}
{"substituent": "dimethylamino", "molecule": "COC(=O)C(N)C(=O)NCN(C)C", "product": "CN(C)CN + COC(=O)C(N)C(=O)O", "reaction_enthalpy_kj_per_mol": 38.8}
{"substituent": "cyclopropyl", "molecule": "COC(=O)C(N)C(=O)NCC1CC1", "product": "COC(=O)C(N)C(=O)O + NCC1CC1", "reaction_enthalpy_kj_per_mol": 39.7}
{"substituent": "methyl", "molecule": "CCNC(=O)C(N)C(=O)OC", "product": "CCN + COC(=O)C(N)C(=O)O", "reaction_enthalpy_kj_per_mol": 39.9}

Proton affinity:

{"substituent": "fluoro", "molecule": "O=C(NCF)c1cccc(-c2ccccc2)c1", "product": "[OH+]=C(NCF)c1cccc(-c2ccccc2)c1", "proton_affinity_kj_per_mol": 884.2}
{"substituent": "bromo", "molecule": "O=C(NCBr)c1cccc(-c2ccccc2)c1", "product": "[OH+]=C(NCBr)c1cccc(-c2ccccc2)c1", "proton_affinity_kj_per_mol": 888.1}
{"substituent": "vinyl", "molecule": "C=CCNC(=O)c1cccc(-c2ccccc2)c1", "product": "C=CCNC(=[OH+])c1cccc(-c2ccccc2)c1", "proton_affinity_kj_per_mol": 919.9}
{"substituent": "methyl", "molecule": "CCNC(=O)c1cccc(-c2ccccc2)c1", "product": "CCNC(=[OH+])c1cccc(-c2ccccc2)c1", "proton_affinity_kj_per_mol": 923.3}
{"substituent": "ethyl", "molecule": "CCCNC(=O)c1cccc(-c2ccccc2)c1", "product": "CCCNC(=[OH+])c1cccc(-c2ccccc2)c1", "proton_affinity_kj_per_mol": 926.0}